Relaxed molecules, computed positions (Å). Atoms in the order of the SMILES, hydrogens last

## N#Cc1ccc(/C=N\C[C@H]2CO2)cc1

N1: at (3.859, -1.627, 3.542)
C2: at (3.241, -1.113, 2.708)
C3: at (2.473, -0.480, 1.674)
C4: at (1.098, -0.306, 1.839)
C5: at (0.352, 0.299, 0.837)
C6: at (0.974, 0.738, -0.334)
C7: at (0.232, 1.427, -1.423)
N8: at (-0.843, 1.091, -2.015)
C9: at (-1.524, -0.148, -1.681)
C10: at (-2.865, 0.156, -1.078)
C11: at (-3.499, -0.784, -0.159)
O12: at (-2.879, 0.412, 0.331)
C13: at (2.356, 0.587, -0.474)
C14: at (3.106, -0.030, 0.515)
H15: at (0.621, -0.641, 2.749)
H16: at (-0.712, 0.442, 0.968)
H17: at (0.699, 2.345, -1.777)
H18: at (-0.965, -0.807, -1.012)
H19: at (-1.691, -0.675, -2.623)
H20: at (-3.491, 0.831, -1.649)
H21: at (-4.577, -0.805, -0.071)
H22: at (-2.981, -1.699, 0.098)
H23: at (2.844, 0.949, -1.369)
H24: at (4.172, -0.160, 0.400)

Angles: N1–C2–C3 180°, C2–C3–C4 120°, C2–C3–C14 120°, C4–C3–C14 120°, C3–C4–C5 120°, C4–C5–C6 120°, C5–C6–C7 123°, C5–C6–C13 119°, C7–C6–C13 118°, C6–C7–N8 130°, C7–N8–C9 121°, N8–C9–C10 110°, C9–C10–C11 121°, C9–C10–O12 116°, C11–C10–O12 59°, C10–C11–O12 59°, C10–O12–C11 61°, C6–C13–C14 121°, C3–C14–C13 119°

## C=C(/C=C\N)CC(=O)O

C1: at (-0.546, 1.259, -1.838)
C2: at (-0.032, 0.763, -0.699)
C3: at (-0.189, 1.476, 0.561)
C4: at (0.125, 1.107, 1.822)
N5: at (0.645, -0.088, 2.284)
C6: at (0.772, -0.524, -0.766)
C7: at (-0.117, -1.715, -0.542)
O8: at (-0.364, -2.219, 0.529)
O9: at (-0.657, -2.169, -1.684)
H10: at (-1.120, 2.174, -1.835)
H11: at (-0.402, 0.757, -2.784)
H12: at (-0.599, 2.473, 0.466)
H13: at (-0.006, 1.855, 2.593)
H14: at (0.610, -0.185, 3.282)
H15: at (0.351, -0.932, 1.809)
H16: at (1.222, -0.610, -1.751)
H17: at (1.552, -0.530, -0.009)
H18: at (-1.247, -2.893, -1.439)

Angles: C1–C2–C3 121°, C1–C2–C6 119°, C3–C2–C6 121°, C2–C3–C4 130°, C3–C4–N5 129°, C2–C6–C7 111°, C6–C7–O8 126°, C6–C7–O9 112°, O8–C7–O9 122°

## COCOCCC(C)=O

C1: at (0.135, 2.320, 0.593)
O2: at (-0.116, 1.396, -0.449)
C3: at (1.059, 1.003, -1.106)
O4: at (1.900, 0.226, -0.304)
C5: at (1.541, -1.147, -0.226)
C6: at (0.246, -1.403, 0.528)
C7: at (-1.004, -1.244, -0.320)
C8: at (-2.269, -0.904, 0.415)
O9: at (-0.983, -1.434, -1.515)
H10: at (0.613, 3.221, 0.200)
H11: at (0.775, 1.887, 1.362)
H12: at (-0.827, 2.586, 1.022)
H13: at (1.644, 1.885, -1.381)
H14: at (0.736, 0.449, -1.987)
H15: at (2.371, -1.622, 0.291)
H16: at (1.462, -1.568, -1.231)
H17: at (0.188, -0.772, 1.416)
H18: at (0.239, -2.441, 0.875)
H19: at (-2.427, -1.603, 1.238)
H20: at (-3.116, -0.929, -0.264)
H21: at (-2.167, 0.093, 0.844)

Angles: C1–O2–C3 112°, O2–C3–O4 113°, C3–O4–C5 115°, O4–C5–C6 114°, C5–C6–C7 114°, C6–C7–C8 116°, C6–C7–O9 121°, C8–C7–O9 122°

## C=C/C=C(\C(=O)S(C)(=O)=O)[C@H]1CO1

C1: at (-2.633, 0.426, 2.972)
C2: at (-1.699, 0.633, 2.033)
C3: at (-1.542, -0.303, 0.939)
C4: at (-0.672, -0.250, -0.096)
C5: at (0.292, 0.853, -0.242)
O6: at (0.244, 1.948, 0.262)
S7: at (1.771, 0.489, -1.285)
C8: at (2.670, 2.001, -1.178)
O9: at (2.520, -0.546, -0.632)
O10: at (1.327, 0.311, -2.639)
C11: at (-0.643, -1.355, -1.098)
C12: at (0.102, -2.588, -0.842)
O13: at (-1.325, -2.546, -0.722)
H14: at (-3.289, -0.434, 2.929)
H15: at (-2.764, 1.114, 3.794)
H16: at (-1.062, 1.502, 2.076)
H17: at (-2.183, -1.178, 0.963)
H18: at (2.931, 2.194, -0.143)
H19: at (2.070, 2.805, -1.592)
H20: at (3.560, 1.828, -1.780)
H21: at (-0.788, -1.063, -2.131)
H22: at (0.638, -2.681, 0.093)
H23: at (0.477, -3.159, -1.681)

Angles: C1–C2–C3 120°, C2–C3–C4 128°, C3–C4–C5 122°, C3–C4–C11 120°, C5–C4–C11 118°, C4–C5–O6 128°, C4–C5–S7 116°, O6–C5–S7 117°, C5–S7–C8 102°, C5–S7–O9 108°, C5–S7–O10 108°, C8–S7–O9 109°, C8–S7–O10 109°, O9–S7–O10 120°, C4–C11–C12 121°, C4–C11–O13 116°, C12–C11–O13 60°, C11–C12–O13 59°, C11–O13–C12 62°